Calculated isomers (gas phase, 298.15 K):

C18H24N4O2 (±0.3 kcal/mol)

isomer                                                            enthalpy above the lowest of these (kcal/mol)
C[C@@H]([C@@H]1CC[C@@H]2CCCO[C@H]21)N(C(=O)c1ccc[nH]1)c1cn[nH]c1  0.0
C[C@@H]([C@H]1CC[C@@H]2CCCO[C@@H]21)N(C(=O)c1ccc[nH]1)c1cn[nH]c1  2.2
C[C@@H]([C@H]1CC[C@@H]2CCCO[C@H]21)N(C(=O)c1ccc[nH]1)c1cn[nH]c1   4.9
C[C@@H]([C@@H]1CC[C@H]2CCCO[C@@H]21)N(C(=O)c1ccc[nH]1)c1cn[nH]c1  7.2

C10H15N3O2S (±0.3 kcal/mol)

isomer                                enthalpy above the lowest of these (kcal/mol)
CC(C)[C@@H]1C[C@@H](Oc2cnnc(S)n2)CO1  0.0
CC(C)[C@@H]1C[C@H](Oc2cnnc(S)n2)CO1   0.3

C5H15FSi2 (±0.4 kcal/mol)

isomer                       enthalpy above the lowest of these (kcal/mol)
C[Si](C)(C)C[SiH2]CF         0.0
C[Si](C)(C)[C@@H](F)C[SiH3]  9.1

C12H10FNO2 (±0.7 kcal/mol)

isomer                                        enthalpy above the lowest of these (kcal/mol)
COC(=O)c1ccc(-c2ccc(F)cc2)[nH]1               0.0
CC(=O)Oc1ccc(-c2ccc(F)cc2)[nH]1               4.9
N#CC[C@@H]1C(=O)OC[C@@H]1c1ccc(F)cc1          5.9
CC(=O)Nc1ccc(-c2ccc(F)cc2)o1                  7.6
N#CCCC(=O)/C=C(\O)c1ccc(F)cc1                 11.5
CC(=O)Nc1cc(F)oc1-c1ccccc1                    13.5
N#Cc1ccc(/C=C/C(=O)OCCF)cc1                   19.2
N#Cc1ccc(CC(=O)C(=O)CCF)cc1                   21.3
O/N=C(\Cc1ccco1)c1ccc(F)cc1                   56.9
CC(=O)N1COc2c(C#CF)cccc2C1                    62.8
CC#CCC(=O)O/N=C/c1ccc(F)cc1                   78.2
O=[N+]([O-])c1ccc([C@H]2C=C[C@@H](F)C=C2)cc1  88.0